Electron affinities of radicals, calculated (isolated molecules, 298.15 K, ±0.6 kcal/mol):

radical,anion,electron affinity (kcal/mol)
CC(=O)[C]1NCCC2CCCCCC12,CC(=O)[C-]1NCCC2CCCCCC12,24.5
CC(=O)C1[N]CCC2CCCCCC21,CC(=O)C1[N-]CCC2CCCCCC21,31.0
[CH2]C(=O)C1NCCC2CCCCCC21,[CH2-]C(=O)C1NCCC2CCCCCC21,47.0
CC(=O)C1O[C]1C(=O)Nc1ccccc1,CC(=O)C1O[C-]1C(=O)Nc1ccccc1,51.5
CC(=O)[C]1OC1C(=O)Nc1ccccc1,CC(=O)[C-]1OC1C(=O)Nc1ccccc1,54.2
[CH2]C(=O)C1OC1C(=O)Nc1ccccc1,[CH2-]C(=O)C1OC1C(=O)Nc1ccccc1,68.5
CC(=O)C1OC1C(=O)[N]c1ccccc1,CC(=O)C1OC1C(=O)[N-]c1ccccc1,72.9